Effects of one substituent (calculated, isolated molecules, 298.15 K, ±0.5 kcal/mol)

**Bond dissociation enthalpy**

substituent: molecule | product | bond dissociation enthalpy (kcal/mol)
hydroxymethyl: OCc1cccc(Cl)c1 | OCc1cc[c]c(Cl)c1 + [H] | 114.7
H: chlorobenzene, Clc1ccccc1 | Clc1[c]cccc1 + [H] | 114.5
cyano: N#Cc1cccc(Cl)c1 | N#Cc1cc[c]c(Cl)c1 + [H] | 114.9
methoxy: COc1cccc(Cl)c1 | COc1cc[c]c(Cl)c1 + [H] | 115.5
isopropyl: CC(C)c1cccc(Cl)c1 | CC(C)c1cc[c]c(Cl)c1 + [H] | 114.7

**Hydrolysis of the C(=O)-O bond with O**

substituent: molecule | product | reaction enthalpy (kcal/mol)
aminomethyl: COCOC(=O)c1cccc(CN)c1 | COCO + NCc1cccc(C(=O)O)c1 | 0.8
cyclopropyl: COCOC(=O)c1cccc(C2CC2)c1 | COCO + O=C(O)c1cccc(C2CC2)c1 | 0.8
ethyl: CCc1cccc(C(=O)OCOC)c1 | CCc1cccc(C(=O)O)c1 + COCO | 1.2
chloro: COCOC(=O)c1cccc(Cl)c1 | COCO + O=C(O)c1cccc(Cl)c1 | 1.2
tert-butyl: COCOC(=O)c1cccc(C(C)(C)C)c1 | CC(C)(C)c1cccc(C(=O)O)c1 + COCO | 1.0

**Proton affinity**

substituent: molecule | product | proton affinity (kcal/mol)
vinyl: C=Cc1ccnc(C(C)=O)n1 | C=Cc1ccnc(C(C)=O)[nH+]1 | 222.3
ethyl: CCc1ccnc(C(C)=O)n1 | CCc1ccnc(C(C)=O)[nH+]1 | 224.0
cyclobutyl: CC(=O)c1nccc(C2CCC2)n1 | CC(=O)c1nccc(C2CCC2)[nH+]1 | 225.6
methylsulfinyl: CC(=O)c1nccc(S(C)=O)n1 | CC(=O)c1nccc(S(C)=O)[nH+]1 | 215.7
nitro: CC(=O)c1nccc([N+](=O)[O-])n1 | CC(=O)c1nccc([N+](=O)[O-])[nH+]1 | 204.5